## Bonds broken and formed (calculated, isolated molecules, 298.15 K, bond dissociation enthalpies in kJ/mol, ±2 kJ/mol)

CC(C)(C)C1COC(=O)C1CO + C -> CO + CC1C(=O)OCC1C(C)(C)C; broken O-C in CC(C)(C)C1COC(=O)C1CO 404.6, C-H in C 438.0; formed O-C in CO 384.1, C-H in CC1C(=O)OCC1C(C)(C)C 426.3; ΔH 842.6 - 810.4 = 32.2 kJ/mol